Calculated conformers (gas phase, atoms numbered as in the SMILES, hydrogens last, ±0.1 kcal/mol):

CC(=O)c1nc2nncnc2cc1/C=N\O:

conformer: shape, ΔE (kcal/mol)
1: C1-C2-C4-N5 10°; C12-C13-C14-N15 46°; C14-N15-O16-H23 176°, 0.00
2: C1-C2-C4-N5 1°; C12-C13-C14-N15 -53°; C14-N15-O16-H23 -176°, 0.05

CC(=O)c1ncc(C(=O)Oc2ccc3ncncc3c2)nn1:

1: C1-C2-C4-N5 174°; C6-C7-C8-O9 1°; C7-C8-O10-C11 -178°; C8-O10-C11-C12 61°, 0.00
2: C1-C2-C4-N5 176°; C6-C7-C8-O9 -6°; C7-C8-O10-C11 -179°; C8-O10-C11-C12 134°, 0.10
3: C1-C2-C4-N5 -14°; C6-C7-C8-O9 1°; C7-C8-O10-C11 -179°; C8-O10-C11-C12 140°, 1.20
4: C1-C2-C4-N5 180°; C6-C7-C8-O9 -179°; C7-C8-O10-C11 -180°; C8-O10-C11-C12 -130°, 1.53

CC(=O)c1ncc(C(C)(C)C)[nH]1:

1: C1-C2-C4-N5 0°; C6-C7-C8-C9 0°, 0.00
2: C1-C2-C4-N5 0°; C6-C7-C8-C9 -59°, 0.92

CC(=O)c1ncc([C@H](O)c2ccc3ncsc3c2)[nH]1:

1: C1-C2-C4-N5 -1°; C6-C7-C8-O9 -110°; C7-C8-O9-H25 52°; C7-C8-C10-C11 -62°, 0.00
2: C1-C2-C4-N5 -2°; C6-C7-C8-O9 -113°; C7-C8-O9-H25 52°; C7-C8-C10-C11 -55°, 0.02
3: C1-C2-C4-N5 -3°; C6-C7-C8-O9 -115°; C7-C8-O9-H25 52°; C7-C8-C10-C11 -64°, 0.05
4: C1-C2-C4-N5 2°; C6-C7-C8-O9 149°; C7-C8-O9-H25 180°; C7-C8-C10-C11 66°, 0.10

CC(=O)c1ncc(C)o1:

1: C1-C2-C4-N5 0°, 0.00
2: C1-C2-C4-N5 180°, 2.81

CC(=O)c1ncc(/C=N/c2ccccc2S(C)(=O)=O)o1:

1: C1-C2-C4-N5 1°; C6-C7-C8-N9 178°; C8-N9-C10-C11 -57°; C14-C15-S16-C17 -118°, 0.00
2: C1-C2-C4-N5 1°; C6-C7-C8-N9 -178°; C8-N9-C10-C11 -99°; C14-C15-S16-C17 -118°, 0.16
3: C1-C2-C4-N5 1°; C6-C7-C8-N9 -1°; C8-N9-C10-C11 -81°; C14-C15-S16-C17 -116°, 0.51
4: C1-C2-C4-N5 1°; C6-C7-C8-N9 2°; C8-N9-C10-C11 38°; C14-C15-S16-C17 -121°, 2.07
5: C1-C2-C4-N5 -177°; C6-C7-C8-N9 -178°; C8-N9-C10-C11 -99°; C14-C15-S16-C17 -117°, 2.43